**Enthalpies of homolysis (calculated, isolated molecules, 298.15 K, ±0.5 kcal/mol)**

CS(=O)CC(=S)S(C)=O:

bond: radicals formed; enthalpy of homolysis (kcal/mol)
C-S: [CH3] + CS(=O)C(=S)C[S]=O; 55.4
C-S: C[S]=O + [CH2]C(=S)S(C)=O; 35.0
C-C: [CH2]S(C)=O + CS(=O)[C]=S; 86.5
C-S: CS(=O)C[C]=S + C[S]=O; 47.6
C-S: CS(=O)CC(=S)[S]=O + [CH3]; 49.6
C-H: [CH2]S(=O)CC(=S)S(C)=O + [H]; 100.7
C-H: CS(=O)[CH]C(=S)S(C)=O + [H]; 88.3
C-H: [CH2]S(=O)C(=S)CS(C)=O + [H]; 101.6

CSC(=S)CC=O:

C-S: [CH3] + O=CCC([S])=S; 69.3
C-S: C[S] + O=CC[C]=S; 76.1
C-C: CS[C]=S + [CH2]C=O; 72.6
C-C: [CH2]C(=S)SC + [CH]=O; 69.6
C-H: [CH2]SC(=S)CC=O + [H]; 95.2
C-H: CSC(=S)[CH]C=O + [H]; 82.1
C-H: CSC(=S)C[C]=O + [H]; 89.1

CSC(=S)CP(C)C:

C-S: [CH3] + CP(C)CC([S])=S; 67.8
C-S: C[S] + CP(C)C[C]=S; 75.6
C-C: CS[C]=S + [CH2]P(C)C; 78.0
C-P: [CH2]C(=S)SC + C[P]C; 62.7
C-P: C[P]CC(=S)SC + [CH3]; 74.6
C-H: [CH2]SC(=S)CP(C)C + [H]; 94.9
C-H: CSC(=S)[CH]P(C)C + [H]; 86.5
C-H: [CH2]P(C)CC(=S)SC + [H]; 97.2

CSC(=S)Cc1ccc(F)cc1:

C-S: [CH3] + Fc1ccc(CC([S])=S)cc1; 69.0
C-S: C[S] + Fc1ccc(C[C]=S)cc1; 77.8
C-C: CS[C]=S + [CH2]c1ccc(F)cc1; 69.3
C-C: [CH2]C(=S)SC + Fc1cc[c]cc1; 91.4
C-F: CSC(=S)Cc1cc[c]cc1 + [F]; 126.6
C-H: [CH2]SC(=S)Cc1ccc(F)cc1 + [H]; 95.1
C-H: CSC(=S)[CH]c1ccc(F)cc1 + [H]; 82.3
C-H: CSC(=S)Cc1[c]cc(F)cc1 + [H]; 113.6
C-H: CSC(=S)Cc1c[c]c(F)cc1 + [H]; 115.2

CSCC=S:

C-S: [CH3] + [S]CC=S; 75.4
C-S: C[S] + [CH2]C=S; 54.5
C-C: [CH2]SC + [CH]=S; 78.5
C-H: [CH2]SCC=S + [H]; 94.8
C-H: CS[CH]C=S + [H]; 74.0
C-H: CSC[C]=S + [H]; 93.2

C[Si](C)(C)CC(=S)C1CC1:

C-Si: [CH3] + C[Si](C)CC(=S)C1CC1; 93.5
C-Si: C[Si](C)C + [CH2]C(=S)C1CC1; 77.8
C-C: [CH2][Si](C)(C)C + S=[C]C1CC1; 85.5
C-C: C[Si](C)(C)C[C]=S + [CH]1CC1; 95.8
C-H: [CH2][Si](C)(C)CC(=S)C1CC1 + [H]; 101.5
C-H: C[Si](C)(C)[CH]C(=S)C1CC1 + [H]; 88.0
C-H: C[Si](C)(C)CC(=S)[C]1CC1 + [H]; 95.0
C-H: C[Si](C)(C)CC(=S)C1[CH]C1 + [H]; 108.7

C[Si](C)(C)CC(=S)c1ccco1:

C-Si: [CH3] + C[Si](C)CC(=S)c1ccco1; 92.0
C-Si: C[Si](C)C + [CH2]C(=S)c1ccco1; 78.5
C-C: [CH2][Si](C)(C)C + S=[C]c1ccco1; 85.7
C-C: C[Si](C)(C)C[C]=S + [c]1ccco1; 109.5
C-H: [CH2][Si](C)(C)CC(=S)c1ccco1 + [H]; 101.3
C-H: C[Si](C)(C)[CH]C(=S)c1ccco1 + [H]; 88.5
C-H: C[Si](C)(C)CC(=S)c1[c]cco1 + [H]; 120.2
C-H: C[Si](C)(C)CC(=S)c1c[c]co1 + [H]; 120.1
C-H: C[Si](C)(C)CC(=S)c1cc[c]o1 + [H]; 119.1

Cc1ccc(CC(F)=S)cc1:

C-C: [CH3] + FC(=S)Cc1cc[c]cc1; 103.6
C-C: Cc1cc[c]cc1 + [CH2]C(F)=S; 88.2
C-C: [CH2]c1ccc(C)cc1 + F[C]=S; 80.4
C-F: Cc1ccc(C[C]=S)cc1 + [F]; 113.0
C-H: [CH2]c1ccc(CC(F)=S)cc1 + [H]; 89.5
C-H: Cc1[c]cc(CC(F)=S)cc1 + [H]; 112.6
C-H: Cc1c[c]c(CC(F)=S)cc1 + [H]; 113.0
C-H: Cc1ccc([CH]C(F)=S)cc1 + [H]; 77.5